**Calculated bonds broken and formed (isolated molecules, 298.15 K, bond dissociation enthalpies in kJ/mol, machine-learned potential, ±2 kJ/mol)**

C#Cc1ccnc(C(=O)OC)n1 + S -> COC(=O)S + C#Cc1ccncn1; broken C-C in C#Cc1ccnc(C(=O)OC)n1 407.2, S-H in S 380.5; formed C-S in COC(=O)S 331.8, C-H in C#Cc1ccncn1 456.0; ΔH 787.7 - 787.8 = -0.1 kJ/mol